# Computed reaction energies (gas phase, 298.15 K, ±0.04 eV)

| reaction | reaction enthalpy (eV) | ΔG (eV) |
| --- | --- | --- |
| CC(=O)OCOC(=O)c1cccc(CN)c1 + ClCl (chlorine) → CC(=O)OCOC(=O)c1ccc(Cl)c(CN)c1 + Cl (hydrogen chloride) | -1.251 | -1.217 |
| CC(=O)OCOC(=O)c1cccc(CN)c1 + ClCl (chlorine) → CC(=O)OC(Cl)OC(=O)c1cccc(CN)c1 + Cl (hydrogen chloride) | -1.207 | -1.175 |